**Heats of reaction (calculated, isolated molecules, 298.15 K, ±0.9 kcal/mol)**

reaction: heat of reaction (kcal/mol), ΔG (kcal/mol), log10 K
- O=C1CCCC1c1ccc(C(F)(F)F)cc1 + C -> Cc1ccc(C2CCCC2=O)cc1 + FC(F)F: 5.6, 2.7, -2.0